## Bonds broken and formed, calculated (gas phase, 298.15 K, bond dissociation enthalpies in kcal/mol, machine-learned potential, ±0.6 kcal/mol)

N#CCC(=O)c1cccc(C=O)c1 + hydrogen fluoride, F -> N#CCC(=O)F + benzaldehyde, O=Cc1ccccc1: ΔH 3.2 kcal/mol
  broken: C-C in N#CCC(=O)c1cccc(C=O)c1 99.2, F-H in hydrogen fluoride, F 136.3
  formed: C-F in N#CCC(=O)F 119.4, C-H in benzaldehyde, O=Cc1ccccc1 112.9

CCC=Cc1cccc(N(C)C)c1 + water, O -> CCC=C(O)c1cccc(N(C)C)c1 + hydrogen, [H][H]: ΔH 16.0 kcal/mol
  broken: C-H in CCC=Cc1cccc(N(C)C)c1 104.3, O-H in water, O 118.6
  formed: C-O in CCC=C(O)c1cccc(N(C)C)c1 102.8, H-H in hydrogen, [H][H] 104.1